Computed positions (Å), relaxed molecules. Atoms in the order of the SMILES, hydrogens last

O1: at (-0.769, 1.288, 3.113)
C2: at (-0.041, 1.137, 2.189)
Br3: at (1.623, 2.188, 2.109)
C4: at (-0.273, 0.213, 1.072)
C5: at (0.547, 0.055, 0.031)
C6: at (0.259, -0.875, -1.097)
O7: at (-0.873, -1.644, -0.801)
S8: at (0.103, 0.067, -2.652)
H9: at (-1.189, -0.355, 1.158)
H10: at (1.464, 0.623, -0.045)
H11: at (1.138, -1.503, -1.275)
H12: at (-1.144, -2.090, -1.606)
H13: at (-0.845, 0.896, -2.197)

SMILES: O=C(Br)/C=C/[C@@H](O)S

C1: at (2.517, -1.357, -1.086)
C2: at (1.176, -2.001, -1.216)
O3: at (0.760, -2.922, -0.571)
O4: at (0.454, -1.401, -2.211)
C5: at (-0.926, -1.586, -2.283)
O6: at (-1.421, -1.725, -3.356)
C7: at (-1.689, -1.462, -0.984)
C8: at (-1.186, -0.339, -0.114)
C9: at (-1.282, 0.980, -0.558)
C10: at (-0.802, 2.025, 0.219)
C11: at (-0.221, 1.752, 1.453)
C12: at (0.354, 2.873, 2.267)
F13: at (0.336, 2.604, 3.576)
F14: at (1.634, 3.109, 1.936)
F15: at (-0.310, 4.018, 2.082)
C16: at (-0.126, 0.445, 1.912)
C17: at (-0.608, -0.597, 1.127)
H18: at (3.139, -1.940, -0.417)
H19: at (2.983, -1.263, -2.064)
H20: at (2.379, -0.354, -0.685)
H21: at (-2.729, -1.305, -1.267)
H22: at (-1.615, -2.413, -0.460)
H23: at (-1.733, 1.191, -1.518)
H24: at (-0.881, 3.044, -0.129)
H25: at (0.319, 0.240, 2.874)
H26: at (-0.524, -1.616, 1.475)

SMILES: CC(=O)OC(=O)Cc1ccc(C(F)(F)F)cc1